Conformers of O[C@H](n1nccc1/N=C/c1c(Cl)ncc2nsnc12)C(F)(F)F (calculated, isolated molecules, atoms numbered as in the SMILES, hydrogens last, ±0.004 eV)

conformer: shape | relative energy (eV)
- 1: H24-O1-C2-N3 57°; O1-C2-N3-N4 138°; C6-C7-N8-C9 14°; N8-C9-C10-C11 -178°; O1-C2-C20-F21 178°; hydrogen bond O1-H···N8 2.10 Å; hydrogen bond O1-H···N18 2.18 Å | 0.000
- 2: H24-O1-C2-N3 43°; O1-C2-N3-N4 -41°; C6-C7-N8-C9 -14°; N8-C9-C10-C11 -172°; O1-C2-C20-F21 55° | 0.114
- 3: H24-O1-C2-N3 46°; O1-C2-N3-N4 -43°; C6-C7-N8-C9 -10°; N8-C9-C10-C11 -169°; O1-C2-C20-F21 -66° | 0.116
- 4: H24-O1-C2-N3 50°; O1-C2-N3-N4 139°; C6-C7-N8-C9 18°; N8-C9-C10-C11 -3°; O1-C2-C20-F21 179°; hydrogen bond O1-H···N8 2.02 Å | 0.151